Computed deprotonation enthalpies (isolated molecules, 298.15 K, ±0.5 kcal/mol)

**O=[N+]([O-])CCOO**

ion formed: atom, deprotonation enthalpy (kcal/mol)
O=[N+]([O-])[CH-]COO: C, 341.3
O=[N+]([O-])CCO[O-]: O, 356.2

**C=CCC(=O)OCCC**

C=C[CH-]C(=O)OCCC: C, 355.3

**CS(=O)(=O)c1ccc(F)[nH]1**

CS(=O)(=O)c1ccc(F)[n-]1: N, 327.9
[CH2-]S(=O)(=O)c1ccc(F)[nH]1: C, 361.1

**CPCC(C)=O**

CP[CH-]C(C)=O: C, 355.5
[CH2-]C(=O)CPC: C, 364.4

**CN(CP(C)C)C(=O)CCCO**

CN(CP(C)C)C(=O)CCC[O-]: O, 364.4
CN(CP(C)C)C(=O)[CH-]CCO: C, 367.4

**C=NC(=O)CC(C)C**

C=NC(=O)[CH-]C(C)C: C, 359.2

**CN=C(CC#N)CCCl**

CN=C([CH-]C#N)CCCl: C, 337.2

**NCCOC=O**

[NH-]CCOC=O: N, 385.3